# Geometry, calculated (gas phase, Å, at the energy minimum)

28
C9H17NS
H -1.1861 0.5849 -1.8165
H 1.8189 -1.6180 -0.3335
H -1.1058 -0.3158 2.8634
H 1.0460 0.9595 -2.8149
H 1.7142 2.2608 2.0374
C 0.8073 2.0176 1.4853
H 0.9641 -0.1035 1.8114
C -1.6391 0.3277 0.8523
N 0.9440 0.4381 -1.9561
H 1.9097 -1.2103 -2.7719
H -2.6290 -0.9992 2.2841
H -2.4645 0.1110 0.1705
H 1.7815 0.4735 0.3750
C 0.8768 0.5846 0.9691
H 0.7203 2.7369 0.6710
H -0.0336 2.1722 2.1606
S -0.7143 -2.1689 1.3706
H -1.7885 1.3341 1.2424
C -0.3197 -1.3441 -0.2003
H -0.2562 1.9376 -1.1552
C 0.9862 -0.9944 -2.2357
H -1.1671 -1.5286 -0.8687
C -0.3201 0.1620 0.1013
H 0.1466 -1.3142 -2.8728
H 0.8800 -2.8596 -1.1621
C 0.9273 -1.7942 -0.9339
C -1.6263 -0.7022 1.9886
C -0.2725 0.8526 -1.2615

Structure: CC[C@]12CCS[C@@H]1CCNC2